## Enthalpies of isomers (calculated, gas phase, 298.15 K)

### C4H8F3NO3 (±0.2 kcal/mol)

isomer: ΔH relative to the lowest isomer listed (kcal/mol)
N[C@H](O)[C@H](O)COC(F)(F)F: 1.1
N[C@H](O)[C@@H](O)COC(F)(F)F: 0.0

### C8H5FN2O (±0.5 kcal/mol)

NCc1coc(C#CC#CF)n1: 113.5
C#CC(=O)c1cncnc1CF: 60.4
N#Cc1cccc(F)c1/C=N/O: 48.8
Fc1cc(-c2ccncc2)on1: 43.7
Fc1ccnc(-c2ccco2)n1: 17.0
O=Cc1nc2ccc(F)cc2[nH]1: 0.4
O=Cc1ccc2nc(F)[nH]c2c1: 0.0

### C18H28N2O3S (±0.3 kcal/mol)

CCOc1ccc(CN[C@H]2CC[C@H]3NCC[C@]3(S(C)(=O)=O)C2)cc1: 7.8
CCOc1ccc(CN[C@H]2CC[C@@H]3NCC[C@@]3(S(C)(=O)=O)C2)cc1: 5.3
CCOc1ccc(CN[C@H]2CC[C@H]3NCC[C@@]3(S(C)(=O)=O)C2)cc1: 2.2
CCOc1ccc(CN[C@H]2CC[C@@H]3NCC[C@]3(S(C)(=O)=O)C2)cc1: 0.0

### C6H10N2O3 (±0.2 kcal/mol)

COC(=O)[C@H]1C(=O)N[C@H]1CN: 1.4
COC(=O)[C@H]1C(=O)N[C@@H]1CN: 0.0